Calculated positions (Å), relaxed molecules. Atoms in the order of the SMILES, hydrogens last

22
C10H7FO4
C 3.514 -2.353 -0.128
C 2.501 -1.280 0.084
O 1.721 -1.182 0.985
O 2.575 -0.332 -0.914
C 1.479 0.481 -1.071
O 1.607 1.609 -1.435
C 0.124 -0.230 -0.965
O 0.025 -1.302 -1.523
C -0.988 0.452 -0.281
C -0.814 1.643 0.426
C -1.886 2.220 1.093
C -3.115 1.589 1.037
F -4.149 2.142 1.679
C -3.321 0.406 0.342
C -2.245 -0.160 -0.318
H 4.485 -1.911 -0.330
H 3.553 -2.992 0.746
H 3.221 -2.932 -1.003
H 0.151 2.123 0.456
H -1.780 3.140 1.649
H -4.301 -0.044 0.331
H -2.356 -1.085 -0.864

Bonds of each atom but hydrogen, with their lengths:
C1: C2 1.491, H16 1.086, H17 1.083, H18 1.089
C2: C1 1.491, O3 1.196, O4 1.378
O3: C2 1.196
O4: C2 1.378, C5 1.374
C5: O4 1.374, O6 1.192, C7 1.534
O6: C5 1.192
C7: C5 1.534, O8 1.213, C9 1.473
O8: C7 1.213
C9: C7 1.473, C10 1.396, C15 1.399
C10: C9 1.396, C11 1.388, H19 1.078
C11: C10 1.388, C12 1.383, H20 1.080
C12: C11 1.383, F13 1.337, C14 1.387
F13: C12 1.337
C14: C12 1.387, C15 1.383, H21 1.078
C15: C9 1.399, C14 1.383, H22 1.080

Double bonds: C2=O3, C5=O6, C7=O8
Aromatic bonds: C9:C10, C9:C15, C10:C11, C11:C12, C12:C14, C14:C15

SMILES: CC(=O)OC(=O)C(=O)c1ccc(F)cc1

21
C7H11NO2
C 1.497 -1.616 2.372
C 1.870 -0.165 2.104
C 1.359 0.328 0.760
C -0.138 0.485 0.717
O -0.860 0.511 1.683
N -0.642 0.706 -0.594
C -1.548 -0.085 -1.007
C -2.170 0.105 -2.357
C -1.711 1.263 -3.189
O -3.019 -0.686 -2.711
H 0.416 -1.743 2.389
H 1.907 -2.271 1.601
H 1.885 -1.949 3.333
H 1.465 0.472 2.890
H 2.954 -0.052 2.124
H 1.772 1.307 0.507
H 1.656 -0.339 -0.052
H -1.928 -0.926 -0.424
H -2.256 1.270 -4.126
H -0.640 1.188 -3.371
H -1.870 2.194 -2.647

Bonds of each atom but hydrogen, with their lengths:
C1: C2 1.522, H11 1.089, H12 1.092, H13 1.089
C2: C1 1.522, C3 1.520, H14 1.090, H15 1.090
C3: C2 1.520, C4 1.506, H16 1.092, H17 1.092
C4: C3 1.506, O5 1.206, N6 1.422
O5: C4 1.206
N6: C4 1.422, C7 1.272
C7: N6 1.272, C8 1.498, H18 1.092
C8: C7 1.498, C9 1.498, O10 1.213
C9: C8 1.498, H19 1.084, H20 1.089, H21 1.089
O10: C8 1.213

Double bonds: C4=O5, N6=C7, C8=O10

SMILES: CCCC(=O)/N=C/C(C)=O

27
C10H15NSi
Si 2.819 -0.110 2.473
C 1.178 -0.207 1.583
C 0.032 0.569 2.244
C -1.035 0.588 1.152
C -0.253 0.820 -0.161
C -0.858 0.095 -1.329
C -1.471 0.772 -2.376
C -2.037 0.052 -3.424
N -2.029 -1.279 -3.500
C -1.435 -1.929 -2.492
C -0.848 -1.298 -1.405
C 1.208 0.384 0.161
H 3.227 1.310 2.570
H 3.860 -0.851 1.731
H 2.718 -0.674 3.835
H 0.879 -1.259 1.522
H -0.315 0.115 3.172
H 0.354 1.589 2.473
H -1.529 -0.385 1.114
H -1.805 1.342 1.306
H -0.259 1.886 -0.392
H -1.512 1.854 -2.382
H -2.517 0.572 -4.243
H -1.432 -3.009 -2.562
H -0.387 -1.894 -0.628
H 1.854 1.264 0.132
H 1.597 -0.321 -0.572

Bonds of each atom but hydrogen, with their lengths:
Si1: C2 1.869, H13 1.481, H14 1.478, H15 1.478
C2: Si1 1.869, C3 1.534, C12 1.540, H16 1.095
C3: C2 1.534, C4 1.527, H17 1.090, H18 1.094
C4: C3 1.527, C5 1.546, H19 1.092, H20 1.089
C5: C4 1.546, C6 1.502, C12 1.558, H21 1.091
C6: C5 1.502, C7 1.389, C11 1.395
C7: C6 1.389, C8 1.392, H22 1.083
C8: C7 1.392, N9 1.333, H23 1.082
N9: C8 1.333, C10 1.338
C10: N9 1.338, C11 1.387, H24 1.082
C11: C6 1.395, C10 1.387, H25 1.082
C12: C2 1.540, C5 1.558, H26 1.092, H27 1.089

Aromatic bonds: C6:C7, C6:C11, C7:C8, C8:N9, N9:C10, C10:C11

SMILES: [SiH3][C@H]1CC[C@H](c2ccncc2)C1

30
C12H15NO2
C 0.085 2.766 -1.332
C 0.247 1.466 -1.572
C 1.437 0.691 -1.110
C 2.110 -0.081 -2.227
C 3.354 -0.827 -1.766
O 0.989 -0.299 -0.143
C 0.820 0.142 1.112
O 1.137 1.237 1.503
C 0.129 -0.901 1.956
C -1.358 -0.823 1.714
C -2.054 -1.867 1.117
C -3.422 -1.733 0.904
N -4.122 -0.647 1.235
C -3.442 0.354 1.802
C -2.078 0.316 2.060
H 0.821 3.321 -0.766
H -0.783 3.301 -1.686
H -0.505 0.906 -2.117
H 2.145 1.352 -0.611
H 2.368 0.638 -3.007
H 1.385 -0.773 -2.659
H 4.090 -0.136 -1.356
H 3.107 -1.553 -0.993
H 3.818 -1.358 -2.595
H 0.499 -1.890 1.695
H 0.356 -0.687 2.998
H -1.545 -2.773 0.820
H -3.982 -2.538 0.446
H -4.020 1.231 2.065
H -1.584 1.165 2.514

Bonds of each atom but hydrogen, with their lengths:
C1: C2 1.332, H16 1.082, H17 1.079
C2: C1 1.332, C3 1.493, H18 1.084
C3: C2 1.493, C4 1.515, O6 1.455, H19 1.090
C4: C3 1.515, C5 1.522, H20 1.092, H21 1.091
C5: C4 1.522, H22 1.090, H23 1.089, H24 1.088
O6: C3 1.455, C7 1.341
C7: O6 1.341, O8 1.205, C9 1.509
O8: C7 1.205
C9: C7 1.509, C10 1.509, H25 1.088, H26 1.088
C10: C9 1.509, C11 1.390, C15 1.391
C11: C10 1.390, C12 1.391, H27 1.081
C12: C11 1.391, N13 1.334, H28 1.082
N13: C12 1.334, C14 1.336
C14: N13 1.336, C15 1.389, H29 1.083
C15: C10 1.391, C14 1.389, H30 1.082

Double bonds: C1=C2, C7=O8
Aromatic bonds: C10:C11, C10:C15, C11:C12, C12:N13, N13:C14, C14:C15

SMILES: C=C[C@H](CC)OC(=O)Cc1ccncc1

26
C8H14O3S
C 0.599 -2.362 0.215
C -0.686 -1.546 0.205
C -1.907 -2.445 0.084
C -0.807 -0.693 1.482
C 0.238 0.377 1.531
O 1.241 0.343 2.210
C -0.011 1.625 0.669
O -1.125 1.905 0.288
C 1.197 2.463 0.341
S 1.892 1.857 -1.234
C 0.618 2.517 -2.311
O 1.709 0.384 -1.220
H 0.678 -2.955 -0.695
H 0.607 -3.044 1.068
H 1.479 -1.723 0.273
H -0.658 -0.871 -0.653
H -1.845 -3.058 -0.815
H -1.976 -3.117 0.942
H -2.828 -1.863 0.036
H -0.689 -1.323 2.363
H -1.788 -0.216 1.503
H 1.976 2.327 1.087
H 0.929 3.510 0.223
H -0.360 2.175 -1.977
H 0.842 2.129 -3.302
H 0.676 3.603 -2.309

Bonds of each atom but hydrogen, with their lengths:
C1: C2 1.522, H13 1.089, H14 1.092, H15 1.089
C2: C1 1.522, C3 1.521, C4 1.540, H16 1.092
C3: C2 1.521, H17 1.090, H18 1.092, H19 1.091
C4: C2 1.540, C5 1.496, H20 1.089, H21 1.091
C5: C4 1.496, O6 1.212, C7 1.537
O6: C5 1.212
C7: C5 1.537, O8 1.210, C9 1.506
O8: C7 1.210
C9: C7 1.506, S10 1.825, H22 1.087, H23 1.087
S10: C9 1.825, C11 1.794, O12 1.484
C11: S10 1.794, H24 1.089, H25 1.088, H26 1.088
O12: S10 1.484

Double bonds: C5=O6, C7=O8, S10=O12

SMILES: CC(C)CC(=O)C(=O)C[S@](C)=O

30
C16H13N
C 0.517 -4.347 -1.296
C 1.435 -4.412 -0.517
C 2.547 -4.481 0.426
C 2.813 -3.202 1.170
C 2.122 -2.064 1.029
C 2.438 -0.865 1.779
C 1.792 0.318 1.695
C 0.664 0.609 0.841
C 0.076 1.820 0.806
C -1.060 2.208 -0.025
C -1.454 3.550 -0.044
C -2.518 3.979 -0.821
C -3.220 3.058 -1.598
C -4.322 3.490 -2.406
N -5.212 3.839 -3.059
C -2.847 1.710 -1.585
C -1.782 1.294 -0.807
H -0.289 -4.306 -1.986
H 3.451 -4.778 -0.114
H 2.355 -5.282 1.144
H 3.642 -3.239 1.870
H 1.299 -2.044 0.326
H 3.272 -0.939 2.468
H 2.139 1.134 2.318
H 0.294 -0.184 0.203
H 0.479 2.602 1.442
H -0.911 4.267 0.557
H -2.809 5.020 -0.831
H -3.398 0.999 -2.182
H -1.516 0.247 -0.802

Bonds of each atom but hydrogen, with their lengths:
C1: C2 1.206, H18 1.062
C2: C1 1.206, C3 1.460
C3: C2 1.460, C4 1.503, H19 1.094, H20 1.093
C4: C3 1.503, C5 1.339, H21 1.086
C5: C4 1.339, C6 1.449, H22 1.083
C6: C5 1.449, C7 1.351, H23 1.084
C7: C6 1.351, C8 1.444, H24 1.084
C8: C7 1.444, C9 1.347, H25 1.083
C9: C8 1.347, C10 1.460, H26 1.086
C10: C9 1.460, C11 1.399, C17 1.403
C11: C10 1.399, C12 1.386, H27 1.082
C12: C11 1.386, C13 1.395, H28 1.081
C13: C12 1.395, C14 1.433, C16 1.399
C14: C13 1.433, N15 1.158
N15: C14 1.158
C16: C13 1.399, C17 1.383, H29 1.080
C17: C10 1.403, C16 1.383, H30 1.080

Double bonds: C4=C5, C6=C7, C8=C9
Triple bonds: C1#C2, C14#N15
Aromatic bonds: C10:C11, C10:C17, C11:C12, C12:C13, C13:C16, C16:C17

SMILES: C#CC/C=C/C=C\C=C\c1ccc(C#N)cc1